**Electron affinities of radicals, calculated (gas phase, 298.15 K, from a machine-learned potential, ±0.5 kcal/mol)**

radical,anion,electron affinity (kcal/mol)
[CH2]C(=O)Oc1cccnc1C=O,[CH2-]C(=O)Oc1cccnc1C=O,56.2